Calculated positions (nm), relaxed molecules. Atoms in no particular order

19
C6H7F3O3
C -0.1991 -0.0541 0.1689
H -0.0170 -0.1281 -0.1785
H -0.1214 0.1025 -0.1448
F -0.2630 -0.1689 0.1785
C 0.1561 -0.0292 -0.2428
C -0.0214 0.0807 -0.1070
O 0.1269 -0.0937 0.1382
H 0.2139 0.0623 -0.2447
H 0.1971 -0.1152 -0.2937
O 0.1816 0.1227 0.1136
H 0.2177 -0.0957 0.1712
C 0.0388 -0.0353 -0.1800
F -0.1294 -0.0339 0.2812
C 0.1025 0.0327 0.1032
F -0.2898 0.0442 0.1627
O -0.1213 -0.0579 0.0598
H 0.0403 0.1695 -0.1197
H -0.0777 0.1426 0.0913
C -0.0350 0.0549 0.0428

Bonds of each atom but hydrogen, with their lengths:
C1: F4 0.1317, F13 0.1337, F15 0.1339, O16 0.1341
F4: C1 0.1317
C5: H8 0.1082, H9 0.1080, C12 0.1332
C6: H3 0.1091, C12 0.1497, H17 0.1089, C19 0.1526
O7: H11 0.0966, C14 0.1334
O10: C14 0.1203
C12: H2 0.1083, C5 0.1332, C6 0.1497
F13: C1 0.1337
C14: O7 0.1334, O10 0.1203, C19 0.1518
F15: C1 0.1339
O16: C1 0.1341, C19 0.1430
C19: C6 0.1526, C14 0.1518, O16 0.1430, H18 0.1089

Double bonds: C5=C12, O10=C14

SMILES: C=CC[C@@H](OC(F)(F)F)C(=O)O

Atoms in the order of the SMILES: C5, C12, C6, C19, O16, C1, F13, F15, F4, C14, O10, O7

---

28
C11H12N2O2S
H 0.2596 -0.3216 0.1031
N -0.0231 -0.1288 0.3013
C -0.0950 -0.0318 0.2333
C -0.2012 0.0563 -0.1805
C -0.0424 0.2364 -0.1796
C 0.0019 0.1954 -0.0549
N -0.1937 0.2106 -0.3674
C 0.1242 -0.0573 0.1353
H -0.1278 0.2635 -0.4220
H -0.2815 0.0021 -0.2287
H 0.0017 0.3231 -0.2270
O -0.2114 -0.0075 0.2508
H 0.3527 -0.1957 0.0185
C -0.0534 0.0844 0.0088
H -0.2379 0.1389 -0.4224
H -0.2025 -0.0695 -0.0083
H 0.0814 0.2507 -0.0063
C 0.1075 -0.1437 0.2589
C -0.1445 0.1666 -0.2445
S 0.1159 -0.1636 -0.0117
H 0.2742 -0.3247 -0.0744
C 0.2657 -0.2608 0.0133
C 0.0033 0.0390 0.1402
C -0.1562 0.0159 -0.0557
H 0.0354 0.1271 0.1965
H 0.2203 -0.0062 0.1369
H -0.0630 -0.1838 0.3756
O 0.1899 -0.2147 0.3111

Bonds of each atom but hydrogen, with their lengths:
N2: C3 0.1386, C18 0.1381, H27 0.1007
C3: N2 0.1386, O12 0.1202, C23 0.1528
C4: H10 0.1082, C19 0.1396, C24 0.1387
C5: C6 0.1385, H11 0.1082, C19 0.1397
C6: C5 0.1385, C14 0.1394, H17 0.1084
N7: H9 0.1006, H15 0.1006, C19 0.1395
C8: C18 0.1517, S20 0.1816, C23 0.1546, H26 0.1089
O12: C3 0.1202
C14: C6 0.1394, C23 0.1501, C24 0.1394
C18: N2 0.1381, C8 0.1517, O28 0.1206
C19: C4 0.1396, C5 0.1397, N7 0.1395
S20: C8 0.1816, C22 0.1803
C22: H1 0.1086, H13 0.1088, S20 0.1803, H21 0.1088
C23: C3 0.1528, C8 0.1546, C14 0.1501, H25 0.1094
C24: C4 0.1387, C14 0.1394, H16 0.1081
O28: C18 0.1206

Double bonds: C3=O12, C18=O28
Aromatic bonds: C4:C19, C4:C24, C5:C6, C5:C19, C6:C14, C14:C24

SMILES: CS[C@@H]1C(=O)NC(=O)[C@@H]1c1ccc(N)cc1

Atoms in the order of the SMILES: C22, S20, C8, C18, O28, N2, C3, O12, C23, C14, C24, C4, C19, N7, C5, C6

---

16
C5H7NO2S
H 0.0361 -0.1771 0.1084
O -0.3086 0.0540 0.1954
C -0.0275 0.0949 -0.0060
S 0.0395 -0.1462 -0.1324
H -0.0048 0.1980 0.0182
H 0.1577 0.2045 -0.1596
C 0.0592 0.0271 -0.1019
H 0.0861 -0.3211 0.0182
C 0.0965 -0.2130 0.0256
O -0.1834 0.2300 0.1716
H 0.2139 0.0489 -0.2439
C 0.1494 0.0973 -0.1723
N -0.2136 0.1141 0.1467
H -0.1689 -0.0619 0.0374
C -0.1328 0.0384 0.0527
H 0.2010 -0.1879 0.0418

Bonds of each atom but hydrogen, with their lengths:
O2: N13 0.1225
C3: H5 0.1083, C7 0.1460, C15 0.1331
S4: C7 0.1771, C9 0.1808
C7: C3 0.1460, S4 0.1771, C12 0.1342
C9: H1 0.1086, S4 0.1808, H8 0.1089, H16 0.1087
O10: N13 0.1223
C12: H6 0.1083, C7 0.1342, H11 0.1078
N13: O2 0.1225, O10 0.1223, C15 0.1452
C15: C3 0.1331, N13 0.1452, H14 0.1077

Double bonds: O2=N13, C3=C15, C7=C12

SMILES: C=C(/C=C/[N+](=O)[O-])SC

Atoms in the order of the SMILES: C12, C7, C3, C15, N13, O2, O10, S4, C9

---

17
C5H7NO4
C 0.0166 -0.0812 0.0706
H 0.1007 -0.0476 0.1327
H -0.1754 0.0369 0.0226
C 0.0685 0.1181 -0.0573
H 0.1658 0.1265 -0.0097
H 0.0325 -0.2941 0.1327
N 0.0055 -0.0092 -0.0536
C 0.0319 0.2115 -0.1629
H 0.0335 -0.0692 -0.1305
O 0.0629 -0.2713 -0.0659
C -0.1073 -0.0682 0.1602
H -0.0429 0.1811 -0.2348
O -0.2063 0.0036 0.1088
O -0.0169 0.2284 -0.0292
C 0.0394 -0.2292 0.0445
O -0.1123 -0.1220 0.2673
H 0.1032 0.2860 -0.1955

Bonds of each atom but hydrogen, with their lengths:
C1: H2 0.1098, N7 0.1440, C11 0.1535, C15 0.1520
C4: H5 0.1086, N7 0.1421, C8 0.1457, O14 0.1423
N7: C1 0.1440, C4 0.1421, H9 0.1015
C8: C4 0.1457, H12 0.1081, O14 0.1433, H17 0.1082
O10: C15 0.1205
C11: C1 0.1535, O13 0.1327, O16 0.1200
O13: H3 0.0974, C11 0.1327
O14: C4 0.1423, C8 0.1433
C15: C1 0.1520, H6 0.1097, O10 0.1205
O16: C11 0.1200

Double bonds: O10=C15, C11=O16

SMILES: O=C[C@@H](N[C@H]1CO1)C(=O)O

Atoms in the order of the SMILES: O10, C15, C1, N7, C4, C8, O14, C11, O16, O13